Calculated positions (Å), a relaxed molecule. Atoms in the order of the SMILES, hydrogens last

**O=C(O)[C@@H]1C[C@H]1/C=C\CCl**

19
O=C(O)[C@@H]1C[C@H]1/C=C\CCl
O 3.076 0.998 0.366
C 2.383 1.146 -0.611
O 2.857 1.639 -1.771
C 0.948 0.817 -0.694
C 0.131 0.984 0.567
C 0.484 -0.387 0.105
C -0.512 -1.288 -0.528
C -1.746 -1.540 -0.083
C -2.332 -0.995 1.172
Cl -3.611 0.216 0.799
H 3.793 1.821 -1.623
H 0.464 1.008 -1.638
H -0.884 1.325 0.429
H 0.660 1.371 1.424
H 1.290 -0.868 0.646
H -0.190 -1.787 -1.436
H -2.387 -2.195 -0.659
H -2.825 -1.772 1.748
H -1.597 -0.493 1.789